Vibrations (calculated, gas phase, harmonic):

CN[C@@H]1CC[C@@H](N(C)c2ccccc2[C@@H](C)c2cccnc2)NC1, C20H28N4:

Frequencies (harmonic, cm-1): 28, 34, 55, 58, 67, 74, 81, 98, 136, 148, 168, 190, 199, 215, 227, 233, 238, 252, 279, 293, 303, 319, 346, 383, 387, 406, 424, 459, 466, 482, 502, 516, 560, 571, 583, 601, 631, 634, 642, 729, 749, 757, 774, 792, 806, 814, 822, 826, 841, 889, 901, 930, 946, 957, 964, 966, 998, 1000, 1001, 1004, 1019, 1042, 1044, 1051, 1064, 1076, 1078, 1084, 1106, 1117, 1130, 1136, 1142, 1151, 1153, 1159, 1177, 1187, 1192, 1202, 1210, 1218, 1227, 1243, 1269, 1271, 1294, 1307, 1308, 1315, 1318, 1331, 1339, 1348, 1353, 1375, 1378, 1381, 1397, 1406, 1412, 1443, 1458, 1459, 1477, 1484, 1488, 1491, 1495, 1496, 1502, 1502, 1503, 1509, 1513, 1517, 1529, 1530, 1621, 1624, 1635, 1645, 2895, 2963, 2985, 2995, 3004, 3017, 3036, 3047, 3057, 3072, 3077, 3083, 3100, 3103, 3113, 3119, 3120, 3151, 3153, 3169, 3172, 3174, 3184, 3195, 3203, 3206, 3479, 3508
Zero-point energy: 12.402 eV
Entropy at 298.15 K (vibrations below 60 cm^-1 counted as 60): 652.1 J/(mol K)
Rotational constants (GHz): 0.352, 0.189, 0.155

CN[C@@H]1CC[C@H](N(C)c2ccccc2[C@H](C)c2cccnc2)NC1, C20H28N4:

Frequencies (harmonic, cm-1): 24, 42, 53, 55, 75, 79, 89, 107, 145, 157, 179, 189, 202, 225, 240, 254, 259, 278, 291, 309, 316, 346, 367, 392, 403, 414, 422, 425, 452, 495, 517, 528, 551, 577, 599, 617, 631, 650, 690, 725, 736, 770, 779, 788, 796, 803, 828, 842, 861, 890, 901, 917, 945, 947, 962, 967, 987, 1000, 1001, 1004, 1008, 1042, 1047, 1057, 1060, 1078, 1081, 1093, 1095, 1110, 1128, 1139, 1143, 1146, 1151, 1163, 1175, 1176, 1188, 1205, 1211, 1221, 1229, 1242, 1246, 1268, 1285, 1292, 1304, 1312, 1335, 1339, 1341, 1359, 1370, 1378, 1379, 1386, 1388, 1401, 1417, 1452, 1455, 1457, 1480, 1480, 1488, 1494, 1498, 1500, 1502, 1507, 1512, 1514, 1515, 1527, 1530, 1530, 1622, 1626, 1637, 1642, 2808, 2936, 2962, 2976, 3018, 3023, 3042, 3045, 3046, 3069, 3087, 3090, 3097, 3105, 3111, 3113, 3137, 3142, 3146, 3168, 3170, 3178, 3190, 3191, 3205, 3205, 3496, 3526
Zero-point energy: 12.419 eV
Entropy at 298.15 K (vibrations below 60 cm^-1 counted as 60): 641.0 J/(mol K)
Rotational constants (GHz): 0.348, 0.220, 0.179

CN[C@@H]1CC[C@@H](NC(=O)Nc2ccccn2)[C@@H](S)C1, C13H20N4OS:

Frequencies (harmonic, cm-1): 14, 27, 40, 61, 73, 93, 102, 129, 163, 190, 202, 224, 226, 238, 254, 275, 318, 363, 375, 397, 410, 453, 472, 515, 519, 556, 566, 597, 627, 667, 678, 691, 729, 749, 773, 792, 798, 807, 867, 872, 891, 899, 920, 958, 982, 990, 1004, 1006, 1018, 1037, 1062, 1071, 1090, 1108, 1118, 1128, 1143, 1169, 1172, 1178, 1203, 1225, 1233, 1252, 1278, 1279, 1284, 1306, 1320, 1342, 1344, 1350, 1360, 1384, 1395, 1408, 1418, 1438, 1461, 1484, 1493, 1497, 1504, 1509, 1516, 1524, 1528, 1587, 1630, 1657, 1759, 2704, 2920, 2968, 3028, 3032, 3035, 3050, 3078, 3083, 3090, 3094, 3094, 3128, 3184, 3189, 3203, 3223, 3474, 3519, 3638
Zero-point energy: 8.961 eV
Entropy at 298.15 K (vibrations below 60 cm^-1 counted as 60): 584.0 J/(mol K)
Rotational constants (GHz): 0.790, 0.154, 0.145

CN[C@@H]1CC[C@@H](NC(=O)Nc2ccccn2)[C@H](S)C1, C13H20N4OS:

Frequencies (harmonic, cm-1): 20, 28, 32, 70, 72, 92, 108, 131, 169, 178, 190, 209, 223, 243, 267, 274, 330, 343, 364, 370, 414, 421, 443, 459, 484, 502, 525, 564, 572, 628, 655, 740, 756, 764, 789, 792, 794, 824, 859, 880, 905, 930, 941, 961, 982, 1000, 1006, 1014, 1026, 1052, 1070, 1073, 1102, 1108, 1120, 1134, 1138, 1165, 1166, 1174, 1187, 1211, 1229, 1249, 1271, 1275, 1289, 1310, 1311, 1336, 1338, 1340, 1343, 1381, 1387, 1394, 1410, 1462, 1471, 1487, 1491, 1493, 1496, 1505, 1509, 1528, 1542, 1569, 1629, 1647, 1759, 2692, 2896, 2968, 3009, 3014, 3027, 3037, 3073, 3078, 3087, 3094, 3104, 3130, 3176, 3194, 3217, 3258, 3520, 3608, 3618
Zero-point energy: 8.945 eV
Entropy at 298.15 K (vibrations below 60 cm^-1 counted as 60): 587.2 J/(mol K)
Rotational constants (GHz): 1.110, 0.125, 0.120